Deprotonation enthalpies (calculated, gas phase, 298.15 K, ±0.018 eV):

N#CCC=C=O:

{"ion_formed": "N#C[CH-]C=C=O", "atom": "C", "deprotonation_enthalpy_ev": 15.663}

NC=C=O:

{"ion_formed": "[NH-]C=C=O", "atom": "N", "deprotonation_enthalpy_ev": 16.197}

NCC=C=O:

{"ion_formed": "[NH-]CC=C=O", "atom": "N", "deprotonation_enthalpy_ev": 16.744}

O=C=CC(=O)O:

{"ion_formed": "O=C=CC(=O)[O-]", "atom": "O", "deprotonation_enthalpy_ev": 14.681}

O=C=CCC(=O)O:

{"ion_formed": "O=C=CCC(=O)[O-]", "atom": "O", "deprotonation_enthalpy_ev": 14.647}
{"ion_formed": "O=C=C[CH-]C(=O)O", "atom": "C", "deprotonation_enthalpy_ev": 15.481}